Acidities (computed, isolated molecules, 298.15 K, ±0.5 kcal/mol)

C=NCS(C)(=O)=O:

| ion formed | atom | deprotonation enthalpy (kcal/mol) |
| --- | --- | --- |
| C=N[CH-]S(C)(=O)=O | C | 354.8 |
| C=NCS([CH2-])(=O)=O | C | 364.8 |

C=Cc1ncn(CO)n1:

| ion formed | atom | deprotonation enthalpy (kcal/mol) |
| --- | --- | --- |
| C=Cc1ncn(C[O-])n1 | O | 349.8 |

CC(C)(Cl)CC(N)=O:

| ion formed | atom | deprotonation enthalpy (kcal/mol) |
| --- | --- | --- |
| CC(C)(Cl)CC([NH-])=O | N | 353.3 |